## Calculated bond lengths and angles (gas phase, atoms numbered as in the SMILES, hydrogens last)

### CS(=O)(=O)CNC(=O)c1cccc(S(C)(=O)=O)c1

bond	length (Å)
C1-S2	1.763
S2=O3	1.432
S2=O4	1.436
S2-C5	1.796
C5-N6	1.430
N6-C7	1.365
C7=O8	1.219
C7-C9	1.495
C9:C10	1.395
C10:C11	1.389
C11:C12	1.390
C12:C13	1.390
C13-S14	1.768
S14-C15	1.767
S14=O16	1.432
S14=O17	1.433
C13:C18	1.389
C18:C9	1.393

angle	value (degrees)
C1-S2-O3	108.8
C1-S2-O4	108.4
C1-S2-C5	104.6
O3-S2-O4	120.5
O3-S2-C5	106.7
O4-S2-C5	106.7
S2-C5-N6	112.4
C5-N6-C7	120.7
N6-C7-O8	122.1
N6-C7-C9	116.1
O8-C7-C9	121.8
C7-C9-C10	117.3
C7-C9-C18	123.1
C10-C9-C18	119.6

### O=[N+]([O-])c1ccc(CO)s1

bond	length (Å)
O1=N2	1.222
N2-O3	1.225
N2-C4	1.437
C4:C5	1.364
C5:C6	1.416
C6:C7	1.372
C7-C8	1.498
C8-O9	1.414
C7:S10	1.719
S10:C4	1.712

angle	value (degrees)
O1-N2-O3	125.6
O1-N2-C4	117.5
O3-N2-C4	117.0
N2-C4-C5	125.8
N2-C4-S10	119.9
C5-C4-S10	114.3
C4-C5-C6	110.5
C5-C6-C7	113.0
C6-C7-C8	127.5
C6-C7-S10	112.2
C8-C7-S10	120.3
C7-C8-O9	112.9
C7-S10-C4	90.1

### NCc1cncc(C(F)(F)F)c1

bond	length (Å)
N1-C2	1.459
C2-C3	1.505
C3:C4	1.392
C4:N5	1.335
N5:C6	1.332
C6:C7	1.391
C7-C8	1.499
C8-F9	1.337
C8-F10	1.341
C8-F11	1.337
C7:C12	1.387
C12:C3	1.390

angle	value (degrees)
N1-C2-C3	110.8
C2-C3-C4	121.0
C2-C3-C12	121.5
C4-C3-C12	117.6
C3-C4-N5	124.6
C4-N5-C6	117.2
N5-C6-C7	122.8
C6-C7-C8	120.2
C6-C7-C12	119.4
C8-C7-C12	120.4
C7-C8-F9	111.8
C7-C8-F10	111.7
C7-C8-F11	111.8
F9-C8-F10	106.9

### NC(=O)CSCCC(=O)O

bond	length (Å)
N1-C2	1.348
C2=O3	1.218
C2-C4	1.525
C4-S5	1.799
S5-C6	1.811
C6-C7	1.517
C7-C8	1.505
C8=O9	1.205
C8-O10	1.343

angle	value (degrees)
N1-C2-O3	123.8
N1-C2-C4	117.3
O3-C2-C4	118.9
C2-C4-S5	118.2
C4-S5-C6	100.0
S5-C6-C7	109.1
C6-C7-C8	112.8
C7-C8-O9	126.0
C7-C8-O10	111.4
O9-C8-O10	122.6

### O=C(C[SiH3])[C@@H](O)c1ccccc1

bond	length (Å)
O1=C2	1.215
C2-C3	1.493
C3-Si4	1.894
C2-C5	1.531
C5-O6	1.398
C5-C7	1.511
C7:C8	1.391
C8:C9	1.391
C9:C10	1.390
C10:C11	1.392
C11:C12	1.389
C12:C7	1.394

angle	value (degrees)
O1-C2-C3	122.6
O1-C2-C5	118.7
C3-C2-C5	118.7
C2-C3-Si4	113.4
C2-C5-O6	109.3
C2-C5-C7	109.3
O6-C5-C7	111.9
C5-C7-C8	121.0
C5-C7-C12	119.4
C8-C7-C12	119.5
C7-C8-C9	120.4
C8-C9-C10	120.0
C9-C10-C11	119.8
C10-C11-C12	120.2

### O=Cc1c(Cl)cccc1O[C@@H]1CC[C@@H]2SCCC[C@]23NCC[C@@H]13

bond	length (Å)
O1=C2	1.210
C2-C3	1.486
C3:C4	1.398
C4-Cl5	1.737
C4:C6	1.387
C6:C7	1.386
C7:C8	1.389
C8:C9	1.395
C9-O10	1.340
O10-C11	1.431
C11-C12	1.557
C12-C13	1.549
C13-C14	1.518
C14-S15	1.807
S15-C16	1.817
C16-C17	1.528
C17-C18	1.536
C18-C19	1.541
C19-N20	1.465
N20-C21	1.490
C21-C22	1.556
C22-C23	1.517
C9:C3	1.415
C23-C11	1.501
C19-C14	1.535
C23-C19	1.531

angle	value (degrees)
O1-C2-C3	125.6
C2-C3-C4	120.2
C2-C3-C9	122.2
C4-C3-C9	117.5
C3-C4-Cl5	120.7
C3-C4-C6	122.7
Cl5-C4-C6	116.7
C4-C6-C7	118.4
C6-C7-C8	121.2
C7-C8-C9	120.0
C8-C9-O10	123.6
C8-C9-C3	120.2
O10-C9-C3	116.1
C9-O10-C11	120.0